Electron affinities of radicals, calculated (isolated molecules, 298.15 K, ±2 kJ/mol)

radical                       anion                          electron affinity (kJ/mol)
COC(=O)[CH]Oc1cccc(CO)c1      COC(=O)[CH-]Oc1cccc(CO)c1      177.4
COC(=O)[CH]Oc1cccc(C(N)=O)c1  COC(=O)[CH-]Oc1cccc(C(N)=O)c1  205.0
COC(=O)[CH]Oc1cccc(C#N)c1     COC(=O)[CH-]Oc1cccc(C#N)c1     209.6
COC(=O)COc1cccc(C[O])c1       COC(=O)COc1cccc(C[O-])c1       217.7
COC(=O)COc1cccc(C([NH])=O)c1  COC(=O)COc1cccc(C([NH-])=O)c1  305.5